**Computed bond dissociation enthalpies of O=Cc1cc(-c2ccccc2)n[nH]1 (gas phase, 298.15 K, machine-learned potential, ±2 kJ/mol)**

bond	radicals formed	bond dissociation enthalpy (kJ/mol)
C-H	O=[C]c1cc(-c2ccccc2)n[nH]1 + [H] (hydrogen atom)	386.0
N-H	O=CC1=CC(c2ccccc2)=N[N]1 + [H] (hydrogen atom)	428.8
C-C	[CH]=O (formyl radical) + [c]1cc(-c2ccccc2)n[nH]1	445.5
C-H	O=Cc1cc(-c2[c]cccc2)n[nH]1 + [H] (hydrogen atom)	469.8
C-H	O=Cc1cc(-c2c[c]ccc2)n[nH]1 + [H] (hydrogen atom)	471.5
C-H	O=Cc1cc(-c2cc[c]cc2)n[nH]1 + [H] (hydrogen atom)	472.8
C-H	O=Cc1[c]c(-c2ccccc2)n[nH]1 + [H] (hydrogen atom)	503.4
C-C	O=Cc1c[c]n[nH]1 + [c]1ccccc1 (phenyl radical)	522.1